Computed bond dissociation enthalpy by substituent (gas phase, 298.15 K, ±0.5 kcal/mol):

substituent: molecule; product; bond dissociation enthalpy (kcal/mol)
ethynyl: C#CC(O)C(=O)OCC(=O)O; C#C[C](O)C(=O)OCC(=O)O + [H]; 75.5
formyl: O=CC(O)C(=O)OCC(=O)O; O=C[C](O)C(=O)OCC(=O)O + [H]; 76.1
phenyl: O=C(O)COC(=O)C(O)c1ccccc1; O=C(O)COC(=O)[C](O)c1ccccc1 + [H]; 77.2
carbamoyl: NC(=O)C(O)C(=O)OCC(=O)O; NC(=O)[C](O)C(=O)OCC(=O)O + [H]; 79.3
dimethylamino: CN(C)C(O)C(=O)OCC(=O)O; CN(C)[C](O)C(=O)OCC(=O)O + [H]; 81.1
cyclopropyl: O=C(O)COC(=O)C(O)C1CC1; O=C(O)COC(=O)[C](O)C1CC1 + [H]; 81.3
methyl: CC(O)C(=O)OCC(=O)O; C[C](O)C(=O)OCC(=O)O + [H]; 82.2
ethyl: CCC(O)C(=O)OCC(=O)O; CC[C](O)C(=O)OCC(=O)O + [H]; 82.9
methoxycarbonyl: COC(=O)C(O)C(=O)OCC(=O)O; COC(=O)[C](O)C(=O)OCC(=O)O + [H]; 83.3
isopropyl: CC(C)C(O)C(=O)OCC(=O)O; CC(C)[C](O)C(=O)OCC(=O)O + [H]; 84.4
benzyl: O=C(O)COC(=O)C(O)Cc1ccccc1; O=C(O)COC(=O)[C](O)Cc1ccccc1 + [H]; 84.4
methylthio: CSC(O)C(=O)OCC(=O)O; CS[C](O)C(=O)OCC(=O)O + [H]; 84.6
H: O=C(O)COC(=O)CO; O=C(O)COC(=O)[CH]O + [H]; 84.7
aminomethyl: NCC(O)C(=O)OCC(=O)O; NC[C](O)C(=O)OCC(=O)O + [H]; 85.0
hydroxymethyl: O=C(O)COC(=O)C(O)CO; O=C(O)COC(=O)[C](O)CO + [H]; 86.2
trifluoromethyl: O=C(O)COC(=O)C(O)C(F)(F)F; O=C(O)COC(=O)[C](O)C(F)(F)F + [H]; 88.3
chloro: O=C(O)COC(=O)C(O)Cl; O=C(O)COC(=O)[C](O)Cl + [H]; 89.9
acetoxy: CC(=O)OC(O)C(=O)OCC(=O)O; CC(=O)O[C](O)C(=O)OCC(=O)O + [H]; 90.1
nitro: O=C(O)COC(=O)C(O)[N+](=O)[O-]; O=C(O)COC(=O)[C](O)[N+](=O)[O-] + [H]; 90.9
fluoro: O=C(O)COC(=O)C(O)F; O=C(O)COC(=O)[C](O)F + [H]; 91.1

tert-butyl: CC(C)(C)c1cnccc1Cc1ccccc1; CC(C)(C)c1cnc[c]c1Cc1ccccc1 + [H]; 112.5
dimethylamino: CN(C)c1cnccc1Cc1ccccc1; CN(C)c1cnc[c]c1Cc1ccccc1 + [H]; 112.5
hydroxy: Oc1cnccc1Cc1ccccc1; Oc1cnc[c]c1Cc1ccccc1 + [H]; 112.6
methylthio: CSc1cnccc1Cc1ccccc1; CSc1cnc[c]c1Cc1ccccc1 + [H]; 112.6
ethyl: CCc1cnccc1Cc1ccccc1; CCc1cnc[c]c1Cc1ccccc1 + [H]; 112.7
amino: Nc1cnccc1Cc1ccccc1; Nc1cnc[c]c1Cc1ccccc1 + [H]; 112.7
acetamido: CC(=O)Nc1cnccc1Cc1ccccc1; CC(=O)Nc1cnc[c]c1Cc1ccccc1 + [H]; 112.7
mercapto: Sc1cnccc1Cc1ccccc1; Sc1cnc[c]c1Cc1ccccc1 + [H]; 112.8
methyl: Cc1cnccc1Cc1ccccc1; Cc1cnc[c]c1Cc1ccccc1 + [H]; 112.8
vinyl: C=Cc1cnccc1Cc1ccccc1; C=Cc1cnc[c]c1Cc1ccccc1 + [H]; 112.9
H: c1ccc(Cc2ccncc2)cc1; [c]1cnccc1Cc1ccccc1 + [H]; 113.0
acetoxy: CC(=O)Oc1cnccc1Cc1ccccc1; CC(=O)Oc1cnc[c]c1Cc1ccccc1 + [H]; 113.0
acetyl: CC(=O)c1cnccc1Cc1ccccc1; CC(=O)c1cnc[c]c1Cc1ccccc1 + [H]; 113.1
methylsulfonyl: CS(=O)(=O)c1cnccc1Cc1ccccc1; CS(=O)(=O)c1cnc[c]c1Cc1ccccc1 + [H]; 113.3
bromo: Brc1cnccc1Cc1ccccc1; Brc1cnc[c]c1Cc1ccccc1 + [H]; 113.3
chloro: Clc1cnccc1Cc1ccccc1; Clc1cnc[c]c1Cc1ccccc1 + [H]; 113.5
carboxy: O=C(O)c1cnccc1Cc1ccccc1; O=C(O)c1cnc[c]c1Cc1ccccc1 + [H]; 113.5
cyano: N#Cc1cnccc1Cc1ccccc1; N#Cc1cnc[c]c1Cc1ccccc1 + [H]; 113.6
ethynyl: C#Cc1cnccc1Cc1ccccc1; C#Cc1cnc[c]c1Cc1ccccc1 + [H]; 113.6
formyl: O=Cc1cnccc1Cc1ccccc1; O=Cc1cnc[c]c1Cc1ccccc1 + [H]; 113.7

methoxycarbonyl: COC(=O)C(CO)CSC; COC(=O)[CH]CSC + [CH2]O; 80.3
methoxy: COC(CO)CSC; CO[CH]CSC + [CH2]O; 81.9
hydroxymethyl: CSCC(CO)CO; CSC[CH]CO + [CH2]O; 84.1
hydroxy: CSCC(O)CO; CSC[CH]O + [CH2]O; 84.1
methyl: CSCC(C)CO; C[CH]CSC + [CH2]O; 85.3
H: CSCCCO; [CH2]CSC + [CH2]O; 86.9